## Electron affinities of radicals (calculated, isolated molecules, 298.15 K, ±1.9 kJ/mol)

| radical | anion | electron affinity (kJ/mol) |
| --- | --- | --- |
| C=CN(C)[CH]C(C)=O | C=CN(C)[CH-]C(C)=O | 129.7 |
| [CH2]C(=O)CN(C)C=C | C=CN(C)CC([CH2-])=O | 198.9 |
| C=CN(C)CC[O] | C=CN(C)CC[O-] | 203.6 |
| [CH2]C(=O)CCN(C)C=C | C=CN(C)CCC([CH2-])=O | 204.4 |
| C=CN(C)C[CH]C(C)=O | C=CN(C)C[CH-]C(C)=O | 204.6 |
| C=CN(C)CB([O])O | C=CN(C)CB([O-])O | 266.9 |